Computed proton affinities of CS(=O)(=O)C1C=CNC=C1 (isolated molecules, 298.15 K, machine-learned potential, ±2 kJ/mol):

ion formed	atom	proton affinity (kJ/mol)
CS(=O)(=[OH+])C1C=CNC=C1	O	855
CS(=O)(=O)C1C=C[NH2+]C=C1	N	851